Conformers (calculated, gas phase, atoms numbered as in the SMILES, hydrogens last, ±0.1 kcal/mol):

**CP(C)[C@H]1CN[C@@H](C(=O)O)C1**

| conformer | shape | ΔE (kcal/mol) |
| --- | --- | --- |
| 1 | C1-P2-C4-C5 72°; N6-C7-C8-O9 171°; C7-C8-O10-H23 2°; hydrogen bond O10-H···N6 1.89 Å | 0.00 |
| 2 | C1-P2-C4-C5 -174°; N6-C7-C8-O9 161°; C7-C8-O10-H23 5°; hydrogen bond O10-H···N6 1.91 Å | 0.61 |
| 3 | C1-P2-C4-C5 -49°; N6-C7-C8-O9 167°; C7-C8-O10-H23 3°; hydrogen bond O10-H···N6 1.89 Å | 1.20 |
| 4 | C1-P2-C4-C5 -177°; N6-C7-C8-O9 -3°; C7-C8-O10-H23 178° | 1.51 |
| 5 | C1-P2-C4-C5 -57°; N6-C7-C8-O9 -4°; C7-C8-O10-H23 178° | 1.89 |

**Cc1ccc(Cl)c(S(=O)(=O)[C@H]2C[C@H]3C[C@H](O)SC[C@@H]3O2)c1**

| conformer | shape | ΔE (kcal/mol) |
| --- | --- | --- |
| 1 | C5-C7-S8-O9 178°; C7-S8-C11-C12 -173°; C14-C15-O16-H34 -172°; C12 on C13 equatorial; O16 on C15 axial; O20 on C19 equatorial | 0.00 |
| 2 | C5-C7-S8-O9 178°; C7-S8-C11-C12 -175°; C14-C15-O16-H34 -172°; C12 on C13 equatorial; O16 on C15 axial; O20 on C19 equatorial | 0.00 |
| 3 | C5-C7-S8-O9 -50°; C7-S8-C11-C12 56°; C14-C15-O16-H34 -171°; C12 on C13 equatorial; O16 on C15 axial; O20 on C19 equatorial | 2.65 |
| 4 | C5-C7-S8-O9 178°; C7-S8-C11-C12 -174°; C14-C15-O16-H34 58°; C12 on C13 equatorial; O16 on C15 axial; O20 on C19 equatorial | 3.44 |

**Cc1ccc(Cl)c(S(=O)(=O)[C@H]2C[C@H]3C[C@@H](O)SC[C@H]3O2)c1**

| conformer | shape | ΔE (kcal/mol) |
| --- | --- | --- |
| 1 | C5-C7-S8-O9 177°; C7-S8-C11-C12 -170°; C14-C15-O16-H34 172° | 0.00 |
| 2 | C5-C7-S8-O9 -46°; C7-S8-C11-C12 57°; C14-C15-O16-H34 171° | 2.08 |
| 3 | C5-C7-S8-O9 164°; C7-S8-C11-C12 -66°; C14-C15-O16-H34 174° | 2.41 |
| 4 | C5-C7-S8-O9 159°; C7-S8-C11-C12 67°; C14-C15-O16-H34 171° | 3.75 |
| 5 | C5-C7-S8-O9 -163°; C7-S8-C11-C12 -171°; C14-C15-O16-H34 175° | 4.25 |

**Cc1ccc(Cl)c(S(=O)(=O)[C@H]2C[C@@H]3C[C@H](O)SC[C@H]3O2)c1**

| conformer | shape | ΔE (kcal/mol) |
| --- | --- | --- |
| 1 | C5-C7-S8-O9 177°; C7-S8-C11-C12 -171°; C14-C15-O16-H34 173°; C12 on C13 equatorial; O16 on C15 equatorial; O20 on C19 equatorial | 0.00 |
| 2 | C5-C7-S8-O9 178°; C7-S8-C11-C12 -167°; C14-C15-O16-H34 174°; C12 on C13 equatorial; O16 on C15 equatorial; O20 on C19 equatorial | 0.01 |
| 3 | C5-C7-S8-O9 178°; C7-S8-C11-C12 -168°; C14-C15-O16-H34 174°; C12 on C13 equatorial; O16 on C15 equatorial; O20 on C19 equatorial | 0.01 |
| 4 | C5-C7-S8-O9 178°; C7-S8-C11-C12 -170°; C14-C15-O16-H34 -171° | 1.88 |
| 5 | C5-C7-S8-O9 47°; C7-S8-C11-C12 -170°; C14-C15-O16-H34 -171° | 1.89 |